Calculated proton affinities (isolated molecules, 298.15 K, from a machine-learned potential, ±0.4 kcal/mol)

**CC(C=O)C[N+](=O)[O-]**

| ion formed | atom | proton affinity (kcal/mol) |
| --- | --- | --- |
| CC(C=[OH+])C[N+](=O)[O-] | O | 192.9 |

**C#CC(Cl)CO**

| ion formed | atom | proton affinity (kcal/mol) |
| --- | --- | --- |
| C#CC(Cl)C[OH2+] | O | 182.9 |

**O=CC(O)C(O)C1CC1**

| ion formed | atom | proton affinity (kcal/mol) |
| --- | --- | --- |
| O=CC(O)C([OH2+])C1CC1 | O | 197.4 |
| OC(C=[OH+])C(O)C1CC1 | O | 197.4 |
| O=CC([OH2+])C(O)C1CC1 | O | 195.1 |

**CCCOCOC**

| ion formed | atom | proton affinity (kcal/mol) |
| --- | --- | --- |
| CCC[OH+]COC | O | 196.4 |
| CCCOC[OH+]C | O | 194.3 |

**FC(F)(F)N1CC1Cl**

| ion formed | atom | proton affinity (kcal/mol) |
| --- | --- | --- |
| FC(F)(F)[NH+]1CC1Cl | N | 192.3 |

**CSCSSCBr**

| ion formed | atom | proton affinity (kcal/mol) |
| --- | --- | --- |
| C[SH+]CSSCBr | S | 200.8 |
| CSC[SH+]SCBr | S | 191.1 |
| CSCS[SH+]CBr | S | 189.6 |